Calculated electron affinities of radicals (isolated molecules, 298.15 K, ±0.02 eV)

{"radical": "[CH2]C(=O)NC1CC1C(C)=O", "anion": "[CH2-]C(=O)NC1CC1C(C)=O", "electron_affinity_ev": 1.861}
{"radical": "[CH2]C(=O)C1CC1NC(C)=O", "anion": "[CH2-]C(=O)C1CC1NC(C)=O", "electron_affinity_ev": 2.200}
{"radical": "CC(=O)NC1C[C]1C(C)=O", "anion": "CC(=O)NC1C[C-]1C(C)=O", "electron_affinity_ev": 2.247}
{"radical": "CC(=O)[N]C1CC1C(C)=O", "anion": "CC(=O)[N-]C1CC1C(C)=O", "electron_affinity_ev": 2.859}
{"radical": "[CH2]C(=O)c1cc([N+](=O)[O-])cc(S(C)(=O)=O)c1", "anion": "[CH2-]C(=O)c1cc([N+](=O)[O-])cc(S(C)(=O)=O)c1", "electron_affinity_ev": 2.895}
{"radical": "[CH2]S(=O)(=O)c1cc(C(C)=O)cc([N+](=O)[O-])c1", "anion": "[CH2-]S(=O)(=O)c1cc(C(C)=O)cc([N+](=O)[O-])c1", "electron_affinity_ev": 3.012}